## Proton affinities, computed (gas phase, 298.15 K, ±0.6 kcal/mol)

### CC(C)(C)CNS(=O)(=O)Cc1ccccc1

ion formed	atom	proton affinity (kcal/mol)
CC(C)(C)CNS(=O)(=[OH+])Cc1ccccc1	O	201.1

### C=CC(OCC=CC1CCC1)C(C)C

ion formed	atom	proton affinity (kcal/mol)
C=CC([OH+]CC=CC1CCC1)C(C)C	O	207.3

### O=CC=CC(=O)OC[SiH3]

ion formed	atom	proton affinity (kcal/mol)
O=CC=CC(=[OH+])OC[SiH3]	O	206.0
O=C(C=CC=[OH+])OC[SiH3]	O	191.9

### NNC1CSCN1

ion formed	atom	proton affinity (kcal/mol)
NNC1CSC[NH2+]1	N	224.4
N[NH2+]C1CSCN1	N	222.3
[NH3+]NC1CSCN1	N	221.0
NNC1C[SH+]CN1	S	205.0

### C=CCOCOCc1cccs1

ion formed	atom	proton affinity (kcal/mol)
C=CC[OH+]COCc1cccs1	O	205.7
C=CCOC[OH+]Cc1cccs1	O	204.3

### COC(=O)c1ccc(OC(C)=O)o1

ion formed	atom	proton affinity (kcal/mol)
COC(=[OH+])c1ccc(OC(C)=O)o1	O	209.1
COC(=O)c1ccc(OC(C)=[OH+])o1	O	194.7
C[OH+]C(=O)c1ccc(OC(C)=O)o1	O	186.4

### C#Cc1ccc2ccc(NC(C)=O)cc2n1

ion formed	atom	proton affinity (kcal/mol)
C#Cc1ccc2ccc(NC(C)=O)cc2[nH+]1	N	234.0
C#Cc1ccc2ccc(NC(C)=[OH+])cc2n1	O	214.6

### Cc1cccc(C(=O)CC(F)(F)F)c1

ion formed	atom	proton affinity (kcal/mol)
Cc1cccc(C(=[OH+])CC(F)(F)F)c1	O	201.2